## Reaction thermochemistry (computed, gas phase, 298.15 K, ±0.02 eV)

reaction: type, ΔH (eV)
NC(=O)C1OC1CCl + O -> N + O=C(O)C1OC1CCl: hydrolysis of the C(=O)-N bond, 0.206
NC(=O)C1OC1CCl + O -> NC(=O)C1OC1CO + Cl: exchange of chlorine for hydroxyl, 0.166